Enthalpies of isomers (computed, gas phase, 298.15 K)

**C9H12O3 (±0.9 kJ/mol)**

isomer: relative enthalpy (kJ/mol)
CC(=O)[C@H]1C[C@H](C=O)CCC1=O: 0
CC(=O)[C@H]1C[C@@H](C=O)CCC1=O: 0

**C12H15ClF2N4O (±1.3 kJ/mol)**

NN(C(F)F)[C@H]1CCC[C@H]1C(=O)Nc1cnccc1Cl: 12
NN(C(F)F)[C@H]1CCC[C@@H]1C(=O)Nc1cnccc1Cl: 0

**C6H8N2O3 (±2 kJ/mol)**

CN(Cc1ccco1)[N+](=O)[O-]: 362
CN(C)c1cc(C(=O)O)no1: 95
COc1cc(OC(C)=O)[nH]n1: 52
CC(=O)[C@H](O)n1cnc(O)c1: 0

**C6H8N2S (±1.7 kJ/mol)**

CC/C=C/c1ncsn1: 63
c1n[nH]c2c1CSCC2: 63
c1snc2c1NCCC2: 41
c1nc2c([nH]1)SCCC2: 16
C1CCc2nsnc2C1: 0

**C13H15NO2 (±3 kJ/mol)**

C=C[C@H](N/C=C\Oc1ccccc1)C(C)=O: 104
C=CO[C@H](/C=C/C(C)=O)c1ccc(N)cc1: 66
C=CO[C@H](/C=C/Cc1ccccc1)C(N)=O: 24
C=C[C@H](N/C=C/Cc1ccccc1)C(=O)O: 5
C=C[C@H](N/C=C\CC(=O)O)c1ccccc1: 0

**C5H10O2Si (±0.8 kJ/mol)**

COC(=O)/C(C)=C/[SiH3]: 8
COC(=O)/C(C)=C\[SiH3]: 0